Enthalpies of isomers, computed (isolated molecules, 298.15 K):

C5H5FO4 (±0.2 kcal/mol):

isomer: ΔH relative to the lowest isomer listed (kcal/mol)
O=C(O)C(=O)/C=C/[C@H](O)F: 0.0
O=C(O)C(=O)/C=C\[C@H](O)F: 0.9

C17H25N3O3 (±0.3 kcal/mol):

CO[C@]12CCCCCN(/C=N\c3cnco3)[C@]1(C(C)=O)CCC2: 12.6
CO[C@]12CCCCCN(/C=N/c3cnco3)[C@@]1(C(C)=O)CCC2: 0.0
CO[C@]12CCCCCN(/C=N/c3cnco3)[C@]1(C(C)=O)CCC2: 0.5
CO[C@]12CCCCCN(/C=N\c3cnco3)[C@@]1(C(C)=O)CCC2: 8.7

C12H18BN3O3 (±0.3 kcal/mol):

C[C@H](c1ccccc1)[C@H]1N(/C=N/O)CCN1B(O)O: 0.3
C[C@H](c1ccccc1)[C@H]1N(/C=N\O)CCN1B(O)O: 0.0
C[C@H](c1ccccc1)[C@@H]1N(/C=N\O)CCN1B(O)O: 1.1
C[C@H](c1ccccc1)[C@@H]1N(/C=N/O)CCN1B(O)O: 1.4

C9H18N2O2 (±0.6 kcal/mol):

CC(C)(C)[C@H]1CCC[C@H]([N+](=O)[O-])N1: 42.6
COC(=O)[C@H]1CCC[C@H](N(C)C)N1: 0.0

C16H22N2O3S (±0.3 kcal/mol):

CN(c1ccc(C[C@H]2CS[C@H]3CCO[C@H]23)o1)[C@]1(N)C[C@@H]1C=O: 9.5
CN(c1ccc(C[C@H]2CS[C@H]3CCO[C@H]23)o1)[C@@]1(N)C[C@H]1C=O: 11.6
CN(c1ccc(C[C@H]2CS[C@H]3CCO[C@@H]23)o1)[C@]1(N)C[C@@H]1C=O: 0.0
CN(c1ccc(C[C@H]2CS[C@H]3CCO[C@H]23)o1)[C@@]1(N)C[C@@H]1C=O: 9.7

C3H3F3N2O3 (±0.5 kcal/mol):

O=N[C@H](CC(F)(F)F)[N+](=O)[O-]: 34.9
O=[N+]([O-])/C=N/COC(F)(F)F: 0.0

C6H10FNO (±0.19 kcal/mol):

CN(/C=C/[C@H]1CO1)CF: 0.0
CN(/C=C\[C@H]1CO1)CF: 3.8

C13H15NO3 (±0.7 kcal/mol):

COC(=O)c1cccc(C(=O)NCC2CC2)c1: 9.9
CC(=O)Nc1cccc(C(=O)OCC2CC2)c1: 6.7
CC(=O)OCNC(=O)c1cccc(C2CC2)c1: 4.3
CC(=O)NC/C=C\c1cccc(OC(C)=O)c1: 0.0
CC(=O)Oc1cccc(C(=O)NCC2CC2)c1: 10.3
CC(=O)O[C@H](NC(=O)c1ccccc1)C1CC1: 4.7
CC(=O)NCOC(=O)c1cccc(C2CC2)c1: 3.4
COC(=O)CNC(=O)c1cccc(C2CC2)c1: 9.8